Bond dissociation enthalpies (calculated, gas phase, 298.15 K, ±1.9 kJ/mol)

CC(C)c1csc(S)n1:

bond: radicals formed; bond dissociation enthalpy (kJ/mol)
C-H: CC(C)c1[c]sc(S)n1 + [H]; 496.2
C-C: C[CH]C + Sc1n[c]cs1; 440.5
C-H: [CH2]C(C)c1csc(S)n1 + [H]; 429.1
C-S: CC(C)c1cs[c]n1 + [SH]; 361.6
C-H: C[C](C)c1csc(S)n1 + [H]; 359.1
S-H: CC(C)c1csc([S])n1 + [H]; 329.2
C-C: [CH3] + C[CH]c1csc(S)n1; 322.6

C=CCOCOC:

C-H: [CH]=CCOCOC + [H]; 465.9
C-H: C=[C]COCOC + [H]; 457.1
C-C: [CH]=C + [CH2]OCOC; 407.8
C-H: C=CCO[CH]OC + [H]; 407.5
C-H: [CH2]OCOCC=C + [H]; 406.2
C-O: C=CC[O] + [CH2]OC; 372.5
C-O: [CH2]OCC=C + C[O]; 371.9
C-O: C=CCOC[O] + [CH3]; 347.3
C-H: C=C[CH]OCOC + [H]; 342.2
C-O: [CH2]C=C + COC[O]; 292.5

O=CC1NC1F:

C-F: O=CC1[CH]N1 + [F]; 501.3
C-H: O=CC1N[C]1F + [H]; 450.8
N-H: O=CC1[N]C1F + [H]; 427.6
C-H: O=C[C]1NC1F + [H]; 420.4
C-H: O=[C]C1NC1F + [H]; 383.1
C-C: [CH]=O + FC1[CH]N1; 379.0

C[N+](C)([O-])CCC#N:

C-C: [CH2]C[N+](C)(C)[O-] + [C]#N; 504.7
C-H: [CH2][N+](C)([O-])CCC#N + [H]; 428.3
C-H: C[N+](C)([O-])[CH]CC#N + [H]; 423.8
C-H: C[N+](C)([O-])C[CH]C#N + [H]; 390.1
C-C: [CH2][N+](C)(C)[O-] + [CH2]C#N; 352.0

NC(Br)C(=O)NCS:

N-H: NC(Br)C(=O)[N]CS + [H]; 449.9
N-H: [NH]C(Br)C(=O)NCS + [H]; 434.5
C-N: NC(Br)[C]=O + [NH]CS; 417.7
C-H: NC(Br)C(=O)N[CH]S + [H]; 387.0
C-N: [NH]C(=O)C(N)Br + [CH2]S; 382.3
S-H: NC(Br)C(=O)NC[S] + [H]; 370.7
C-H: N[C](Br)C(=O)NCS + [H]; 359.2
C-C: N[CH]Br + O=[C]NCS; 358.8
C-N: [NH2] + O=C([CH]Br)NCS; 356.0
C-S: [CH2]NC(=O)C(N)Br + [SH]; 288.7
C-Br: N[CH]C(=O)NCS + [Br]; 247.6